# Conformers (calculated, gas phase, atoms numbered as in the SMILES, hydrogens last, machine-learned potential, ±0.4 kJ/mol)

## O=C1OC[C@H](C2CCC2)[C@H]1F

conformer: shape; ΔE (kJ/mol)
1: C4-C5-C6-C7 69°; 0.00
2: C4-C5-C6-C7 176°; 0.23
3: C4-C5-C6-C7 -168°; 2.08
4: C4-C5-C6-C7 -59°; 3.05
5: C4-C5-C6-C7 -44°; 3.50

## O=C1OC[C@H](C2CCC2)[C@@H]1F

1: C4-C5-C6-C7 175°; 0.00
2: C4-C5-C6-C7 69°; 0.31
3: C4-C5-C6-C7 -43°; 1.91
4: C4-C5-C6-C7 73°; 3.91
5: C4-C5-C6-C7 -53°; 5.76

## O=C1OC[C@H](C2CCC2)[C@H]1S

conformer: shape | ΔE (kJ/mol)
1: C4-C5-C6-C7 72°; C5-C10-S11-H23 163° | 0.00
2: C4-C5-C6-C7 75°; C5-C10-S11-H23 163° | 2.53
3: C4-C5-C6-C7 63°; C5-C10-S11-H23 163° | 3.42
4: C4-C5-C6-C7 -67°; C5-C10-S11-H23 163° | 4.18
5: C4-C5-C6-C7 -74°; C5-C10-S11-H23 148° | 7.11

## O=C1OC[C@H](C2CCC2)[C@@H]1S

1: C4-C5-C6-C7 71°; C5-C10-S11-H23 -161° | 0.00
2: C4-C5-C6-C7 76°; C5-C10-S11-H23 -163° | 3.60
3: C4-C5-C6-C7 63°; C5-C10-S11-H23 -148° | 5.92
4: C4-C5-C6-C7 71°; C5-C10-S11-H23 -65° | 7.90
5: C4-C5-C6-C7 174°; C5-C10-S11-H23 -65° | 11.89

## O=C1OC[C@H]([C@H]2CO2)[C@H]1Br

conformer: shape; ΔE (kJ/mol)
1: C4-C5-C6-C7 -25°; 0.00
2: C4-C5-C6-C7 -139°; 1.79
3: C4-C5-C6-C7 105°; 3.23
4: C4-C5-C6-C7 -156°; 7.90
5: C4-C5-C6-C7 -42°; 9.50

## O=C1OC[C@H]([C@H]2CO2)[C@@H]1Br

1: C4-C5-C6-C7 96°; 0.00
2: C4-C5-C6-C7 -26°; 2.05
3: C4-C5-C6-C7 -25°; 3.18
4: C4-C5-C6-C7 87°; 10.66
5: C4-C5-C6-C7 -134°; 13.70